Computed geometry and vibrations (isolated molecules, Å, at the energy minimum)

O=C1OC[C@H](c2ccc(Cl)cc2)[C@H]1C(F)F, C11H9ClF2O2

25
O=C1OC[C@H](c2ccc(Cl)cc2)[C@H]1C(F)F C11H9ClF2O2
O 0.849 4.005 -0.600
C -0.572 0.772 -0.226
C 0.037 -3.281 1.039
C 0.292 3.009 -0.245
Cl 0.281 -4.915 1.547
C 0.428 -0.938 1.344
C -1.214 1.669 0.838
F 1.603 0.196 -2.224
H -1.190 -3.834 -0.626
C 0.627 -2.248 1.756
H 1.967 2.160 -2.219
F 0.142 1.693 -2.849
H 1.517 1.306 0.089
C 0.683 1.574 -0.565
H -1.531 -1.493 -1.353
H -0.858 1.424 1.839
C -0.742 -3.019 -0.078
H -2.299 1.636 0.825
H 0.894 -0.140 1.909
C -0.353 -0.646 0.224
C -0.931 -1.701 -0.477
H 1.233 -2.472 2.622
C 1.167 1.460 -1.989
H -1.216 0.769 -1.106
O -0.813 3.013 0.528

Harmonic vibrations (cm^-1): 29, 34, 57, 76, 118, 129, 188, 201, 212, 246, 317, 338, 373, 415, 468, 480, 518, 552, 575, 633, 647, 685, 720, 732, 749, 839, 842, 861, 912, 944, 964, 982, 1000, 1035, 1073, 1081, 1100, 1123, 1125, 1145, 1186, 1197, 1201, 1228, 1232, 1252, 1299, 1313, 1326, 1358, 1380, 1402, 1414, 1423, 1453, 1530, 1536, 1623, 1650, 1850, 3063, 3068, 3083, 3125, 3145, 3171, 3185, 3214, 3216
Zero-point energy: 482.4 kJ/mol
Entropy at 298.15 K (vibrations below 60 cm^-1 counted as 60): 496.3 J/(mol K)
Rotational constants (GHz): 1.049, 0.232, 0.210

Cl[C@H](CCOc1ccccc1)c1ccncc1, C14H14ClNO

31
Cl[C@H](CCOc1ccccc1)c1ccncc1 C14H14ClNO
H -0.597 -1.113 -2.229
H -3.764 3.883 -0.681
H -0.764 1.221 -2.176
H -0.036 -2.134 1.360
Cl 1.461 -3.913 1.158
C 1.450 -0.014 1.504
H 2.105 1.954 2.065
H -3.166 0.054 1.173
C -1.893 0.504 -0.482
H -1.956 3.359 -2.286
C -0.226 -1.031 -1.204
H -0.402 -3.138 -0.841
H 5.055 -0.350 0.385
C -1.548 1.428 -1.463
C -3.243 2.939 -0.625
O -1.291 -0.709 -0.323
C 3.161 -1.349 0.525
C -2.229 2.644 -1.524
H 0.431 0.140 1.834
C 0.348 -2.354 -0.744
C 0.815 -2.300 0.708
C 1.838 -1.223 0.938
H 1.193 -2.614 -1.384
H -4.372 2.218 1.057
H 0.535 -0.248 -1.171
C 4.021 -0.273 0.695
C 2.389 1.005 1.628
H 3.522 -2.274 0.096
C -3.583 2.003 0.350
N 3.658 0.895 1.234
C -2.914 0.792 0.425

Harmonic vibrations (cm^-1): 16, 34, 37, 55, 85, 122, 165, 190, 220, 243, 267, 314, 383, 391, 419, 436, 464, 515, 555, 576, 618, 622, 674, 703, 736, 764, 766, 811, 825, 832, 862, 889, 899, 912, 950, 979, 983, 998, 1005, 1008, 1015, 1046, 1081, 1090, 1095, 1103, 1111, 1120, 1171, 1195, 1221, 1226, 1241, 1250, 1270, 1278, 1297, 1331, 1348, 1359, 1376, 1387, 1424, 1446, 1480, 1492, 1521, 1530, 1537, 1611, 1638, 1646, 1652, 3020, 3055, 3068, 3111, 3130, 3173, 3176, 3185, 3192, 3192, 3201, 3203, 3212, 3221
Zero-point energy: 658.3 kJ/mol
Entropy at 298.15 K (vibrations below 60 cm^-1 counted as 60): 515.7 J/(mol K)
Rotational constants (GHz): 0.668, 0.247, 0.203

CC(C)(C)[C@H](CO)c1ccccc1, C12H18O

31
CC(C)(C)[C@H](CO)c1ccccc1 C12H18O
H -2.314 1.900 -2.988
H -2.212 1.256 -0.614
C -0.513 -0.450 0.616
C 1.982 0.061 0.959
H -0.735 2.075 1.622
H -0.588 0.066 3.262
H 1.070 0.619 3.508
O -1.470 -2.641 0.112
C -0.416 -1.967 0.778
H -1.459 -2.363 -0.808
C -0.673 0.643 -3.568
C -1.506 0.831 -1.316
H 0.393 2.170 0.265
H 0.976 2.398 1.916
H 2.247 -0.993 1.053
H -0.516 -2.240 1.825
C 0.279 1.833 1.295
C 0.440 -0.039 2.909
H 0.554 -2.336 0.432
H 1.076 -1.346 -1.461
C 0.275 -0.273 -3.126
H 0.969 -0.715 -3.828
H 2.127 0.363 -0.078
H 2.682 0.631 1.571
C -0.552 -0.076 -0.852
C 0.333 -0.629 -1.782
C -1.566 1.194 -2.656
H -0.720 0.917 -4.612
C 0.555 0.336 1.430
H -1.482 -0.163 1.036
H 0.763 -1.062 3.098

Harmonic vibrations (cm^-1): 38, 63, 83, 123, 185, 225, 244, 262, 267, 288, 304, 318, 349, 360, 392, 408, 416, 471, 507, 554, 614, 629, 715, 741, 792, 808, 864, 927, 945, 952, 959, 962, 983, 992, 1007, 1020, 1026, 1051, 1056, 1081, 1094, 1123, 1174, 1203, 1207, 1212, 1228, 1260, 1274, 1315, 1330, 1352, 1376, 1394, 1401, 1405, 1429, 1435, 1487, 1488, 1494, 1495, 1512, 1515, 1525, 1527, 1533, 1629, 1651, 3014, 3024, 3026, 3029, 3034, 3096, 3100, 3103, 3110, 3114, 3118, 3129, 3172, 3178, 3189, 3196, 3208, 3810
Zero-point energy: 722.0 kJ/mol
Entropy at 298.15 K (vibrations below 60 cm^-1 counted as 60): 471.5 J/(mol K)
Rotational constants (GHz): 1.179, 0.592, 0.507

COCc1cc(N)[nH]n1, C5H9N3O

18
COCc1cc(N)[nH]n1 C5H9N3O
H 0.879 0.487 -3.583
N 0.577 -1.456 -0.154
H -1.520 1.003 -0.845
H -0.725 0.828 -3.494
H 0.659 2.034 2.885
C -0.845 -0.571 1.631
H -0.291 -1.328 2.196
N 0.753 -1.208 -1.473
C -0.372 -0.605 0.214
H 1.155 1.156 1.421
C -0.794 0.210 -0.862
H -1.908 -0.802 1.683
O -0.707 0.704 2.228
C 0.647 1.070 2.385
H 1.182 0.337 2.996
N -0.020 0.139 -3.285
C -0.041 -0.215 -1.933
H 1.371 -1.786 -2.009

Harmonic vibrations (cm^-1): 43, 83, 132, 138, 218, 225, 340, 362, 419, 461, 497, 632, 668, 707, 764, 792, 808, 948, 995, 1020, 1051, 1125, 1144, 1164, 1186, 1191, 1227, 1302, 1346, 1390, 1452, 1477, 1495, 1498, 1505, 1516, 1540, 1625, 1669, 3002, 3020, 3062, 3103, 3140, 3266, 3540, 3638, 3686
Zero-point energy: 392.4 kJ/mol
Entropy at 298.15 K (vibrations below 60 cm^-1 counted as 60): 395.5 J/(mol K)
Rotational constants (GHz): 3.843, 0.949, 0.888